**Enthalpies of isomers of C5H10ClNO, calculated (isolated molecules, 298.15 K, ±0.8 kJ/mol)**

isomer	relative enthalpy (kJ/mol)
OCC[C@@H]1N[C@H]1CCl	0.0
OCC[C@@H]1N[C@@H]1CCl	5.5